# Conformers, calculated (gas phase, atoms numbered as in the SMILES, hydrogens last, from a machine-learned potential, ±0.1 kcal/mol)

## O=C(N[C@H]1CCCS1)N1CCCC[C@@H]2CCN[C@]21C(F)F

conformer,shape,relative energy (kcal/mol)
1,O1-C2-N3-C4 -9°; C2-N3-C4-C5 85°; O1-C2-N9-C10 -172°; N17-C18-C19-F20 171°; hydrogen bond N17-H···O1 2.21 Å,0.00
2,O1-C2-N3-C4 2°; C2-N3-C4-C5 92°; O1-C2-N9-C10 8°; N17-C18-C19-F20 60°; hydrogen bond N3-H···N17 1.87 Å,1.68
3,O1-C2-N3-C4 -19°; C2-N3-C4-C5 163°; O1-C2-N9-C10 167°; N17-C18-C19-F20 175°; hydrogen bond N17-H···O1 2.13 Å,1.75
4,O1-C2-N3-C4 8°; C2-N3-C4-C5 94°; O1-C2-N9-C10 7°; N17-C18-C19-F20 29°; hydrogen bond N3-H···N17 2.05 Å,3.67
5,O1-C2-N3-C4 21°; C2-N3-C4-C5 -47°; O1-C2-N9-C10 16°; N17-C18-C19-F20 176°; hydrogen bond N3-H···N17 1.92 Å,4.36

## O=C(N[C@H]1CCCS1)N1CCCC[C@@H]2CCN[C@@]21C(F)F

conformer,shape,relative energy (kcal/mol)
1,O1-C2-N3-C4 -6°; C2-N3-C4-C5 95°; O1-C2-N9-C10 -156°; N17-C18-C19-F20 54°; hydrogen bond N17-H···O1 2.12 Å,0.00
2,O1-C2-N3-C4 -10°; C2-N3-C4-C5 96°; O1-C2-N9-C10 -9°; N17-C18-C19-F20 -66°; hydrogen bond N3-H···N17 1.87 Å,0.01
3,O1-C2-N3-C4 -16°; C2-N3-C4-C5 144°; O1-C2-N9-C10 -7°; N17-C18-C19-F20 -51°; hydrogen bond N3-H···N17 1.85 Å,1.16
4,O1-C2-N3-C4 -9°; C2-N3-C4-C5 91°; O1-C2-N9-C10 -13°; N17-C18-C19-F20 164°; hydrogen bond N3-H···N17 1.88 Å,1.82
5,O1-C2-N3-C4 6°; C2-N3-C4-C5 78°; O1-C2-N9-C10 8°; N17-C18-C19-F20 53°; hydrogen bond N3-H···N17 1.87 Å,3.81

## O=C(N[C@H]1CCCSC1)[C@@]1(Cl)C[C@H](Oc2ncccn2)C1

conformer,shape,relative energy (kcal/mol)
1,O1-C2-N3-C4 -1°; C2-N3-C4-C5 158°; O1-C2-C10-Cl11 177°; C12-C13-O14-C15 -177°; C13-O14-C15-N16 3°; N3 on C4 equatorial,0.00
2,O1-C2-N3-C4 -1°; C2-N3-C4-C5 163°; O1-C2-C10-Cl11 -170°; C12-C13-O14-C15 76°; C13-O14-C15-N16 176°; N3 on C4 equatorial,0.10
3,O1-C2-N3-C4 2°; C2-N3-C4-C5 79°; O1-C2-C10-Cl11 173°; C12-C13-O14-C15 75°; C13-O14-C15-N16 179°; N3 on C4 equatorial,0.56
4,O1-C2-N3-C4 0°; C2-N3-C4-C5 -63°; O1-C2-C10-Cl11 180°; C12-C13-O14-C15 74°; C13-O14-C15-N16 179°; N3 on C4 equatorial,1.39
5,O1-C2-N3-C4 0°; C2-N3-C4-C5 -64°; O1-C2-C10-Cl11 175°; C12-C13-O14-C15 -176°; C13-O14-C15-N16 -179°; N3 on C4 equatorial,1.44